# Computed bond lengths and angles (gas phase, atoms numbered as in the SMILES, hydrogens last)

## O/N=C/c1cccc(/C=N\c2cccc3ncccc23)n1

bond: length (Å)
O1-N2: 1.392
N2=C3: 1.276
C3-C4: 1.467
C4:C5: 1.397
C5:C6: 1.384
C6:C7: 1.390
C7:C8: 1.393
C8-C9: 1.486
C9=N10: 1.274
N10-C11: 1.408
C11:C12: 1.375
C12:C13: 1.411
C13:C14: 1.371
C14:C15: 1.415
C15:N16: 1.364
N16:C17: 1.314
C17:C18: 1.413
C18:C19: 1.369
C19:C20: 1.413
C8:N21: 1.340
N21:C4: 1.336
C20:C11: 1.423
C20:C15: 1.418

angle: value (degrees)
O1-N2-C3: 110.6
N2-C3-C4: 120.1
C3-C4-C5: 122.4
C3-C4-N21: 114.8
C5-C4-N21: 122.9
C4-C5-C6: 118.4
C5-C6-C7: 119.3
C6-C7-C8: 118.3
C7-C8-C9: 124.0
C7-C8-N21: 122.8
C9-C8-N21: 113.1
C8-C9-N10: 129.6
C9-N10-C11: 121.3
N10-C11-C12: 121.4

## O/N=C\c1cccc(C[C@]23O[C@H]2CC[C@H](Br)[C@@H]3C(F)F)c1NO

bond: length (Å)
O1-N2: 1.405
N2=C3: 1.278
C3-C4: 1.479
C4:C5: 1.393
C5:C6: 1.389
C6:C7: 1.387
C7:C8: 1.396
C8-C9: 1.505
C9-C10: 1.518
C10-O11: 1.439
O11-C12: 1.447
C12-C13: 1.505
C13-C14: 1.536
C14-C15: 1.516
C15-Br16: 1.958
C15-C17: 1.528
C17-C18: 1.525
C18-F19: 1.360
C18-F20: 1.367
C8:C21: 1.398
C21-N22: 1.429
N22-O23: 1.449
C21:C4: 1.403
C12-C10: 1.468
C17-C10: 1.524

angle: value (degrees)
O1-N2-C3: 111.9
N2-C3-C4: 129.0
C3-C4-C5: 117.3
C3-C4-C21: 122.9
C5-C4-C21: 119.7
C4-C5-C6: 120.4
C5-C6-C7: 119.7
C6-C7-C8: 121.0
C7-C8-C9: 119.0
C7-C8-C21: 119.2
C9-C8-C21: 121.8
C8-C9-C10: 115.3
C9-C10-O11: 115.0
C9-C10-C12: 122.7

## O/N=C/c1cccc(C/C=C/c2cnns2)c1

bond: length (Å)
O1-N2: 1.397
N2=C3: 1.277
C3-C4: 1.463
C4:C5: 1.393
C5:C6: 1.392
C6:C7: 1.386
C7:C8: 1.399
C8-C9: 1.511
C9-C10: 1.496
C10=C11: 1.338
C11-C12: 1.453
C12:C13: 1.375
C13:N14: 1.362
N14:N15: 1.284
N15:S16: 1.692
C8:C17: 1.387
C17:C4: 1.400
S16:C12: 1.699

angle: value (degrees)
O1-N2-C3: 110.3
N2-C3-C4: 121.0
C3-C4-C5: 118.8
C3-C4-C17: 121.9
C5-C4-C17: 119.4
C4-C5-C6: 120.2
C5-C6-C7: 120.0
C6-C7-C8: 120.5
C7-C8-C9: 120.1
C7-C8-C17: 119.2
C9-C8-C17: 120.7
C8-C9-C10: 112.0
C9-C10-C11: 123.9
C10-C11-C12: 125.1

## O/N=C\c1cccc(C/C=C\c2cnns2)c1

bond: length (Å)
O1-N2: 1.398
N2=C3: 1.282
C3-C4: 1.469
C4:C5: 1.398
C5:C6: 1.389
C6:C7: 1.390
C7:C8: 1.395
C8-C9: 1.512
C9-C10: 1.502
C10=C11: 1.338
C11-C12: 1.467
C12:C13: 1.374
C13:N14: 1.363
N14:N15: 1.287
N15:S16: 1.685
C8:C17: 1.390
C17:C4: 1.399
S16:C12: 1.698

angle: value (degrees)
O1-N2-C3: 113.1
N2-C3-C4: 131.2
C3-C4-C5: 117.3
C3-C4-C17: 124.0
C5-C4-C17: 118.8
C4-C5-C6: 120.5
C5-C6-C7: 120.1
C6-C7-C8: 120.3
C7-C8-C9: 121.2
C7-C8-C17: 119.3
C9-C8-C17: 119.5
C8-C9-C10: 112.1
C9-C10-C11: 126.4
C10-C11-C12: 124.9